Calculated tautomers (isolated molecules, 298.15 K, ±0.5 kcal/mol)

tautomer A: tautomer B; ΔH (A to B) (kcal/mol); ΔG (A to B) (kcal/mol)
CCOC(=O)CC(=O)O: CCOC(=O)C=C(O)O; 7.5; 8.2
CCOC(=O)CC(=O)O: CCOC(O)=CC(=O)O; 8.2; 8.8
NC(=O)C1CCC(CO)C1: NC(O)=C1CCC(CO)C1; 24.7; 23.6
NC(=O)C1CCC(CO)C1: N=C(O)C1CCC(CO)C1; 13.6; 14.2
CC(=O)Nc1nc(N(C)C)c[nH]1: CC(O)=Nc1ncc(N(C)C)[nH]1; 6.7; 7.5
CC(=O)Nc1nc(N(C)C)c[nH]1: CC(O)=Nc1nc(N(C)C)c[nH]1; 4.2; 5.0
CC(=O)Nc1nc(N(C)C)c[nH]1: C=C(O)N=c1[nH]cc(N(C)C)[nH]1; 34.7; 35.0
CC(=O)Nc1nc(N(C)C)c[nH]1: CC(=O)Nc1ncc(N(C)C)[nH]1; 2.9; 2.9